Calculated electron affinities of radicals (gas phase, 298.15 K, ±0.5 kcal/mol):

radical	anion	electron affinity (kcal/mol)
C#CCOC(=O)N[CH]C(N)=O	C#CCOC(=O)N[CH-]C(N)=O	36.2
CSc1ccc([NH])nn1	CSc1ccc([NH-])nn1	52.1
C#CCOC(=O)[N]CC(N)=O	C#CCOC(=O)[N-]CC(N)=O	77.2
C#CCOC(=O)NCC([NH])=O	C#CCOC(=O)NCC([NH-])=O	79.7
[C]#CCOC(=O)NCC(N)=O	[C-]#CCOC(=O)NCC(N)=O	89.9